# Bond lengths and angles of Oc1[nH]cnc1C(F)(F)F (calculated, gas phase, atoms numbered as in the SMILES, hydrogens last)

bond: length (Å)
O1-C2: 1.341
C2:N3: 1.361
N3:C4: 1.372
C4:N5: 1.302
N5:C6: 1.380
C6-C7: 1.477
C7-F8: 1.359
C7-F9: 1.333
C7-F10: 1.332
C6:C2: 1.368

angle: value (degrees)
O1-C2-N3: 118.9
O1-C2-C6: 135.3
N3-C2-C6: 105.8
C2-N3-C4: 106.9
N3-C4-N5: 111.8
C4-N5-C6: 105.2
N5-C6-C7: 122.4
N5-C6-C2: 110.2
C7-C6-C2: 127.4
C6-C7-F8: 109.2
C6-C7-F9: 113.3
C6-C7-F10: 113.3
F8-C7-F9: 106.7
F8-C7-F10: 106.9